Bond strengths (calculated, gas phase, 298.15 K, some bonds left out, from a machine-learned potential, ±2 kJ/mol)

Cc1nc(COc2nc(SCNCN)oc2C(N)=O)ns1

| bond | radicals formed | bond dissociation enthalpy (kJ/mol) |
| --- | --- | --- |
| N-H | Cc1nc(COc2nc(SCNCN)oc2C([NH])=O)ns1 + hydrogen atom ([H]) | 476 |
| C-C | Cc1nc(COc2[c]oc(SCNCN)n2)ns1 + N[C]=O | 465 |
| C-C | methyl radical ([CH3]) + NCNCSc1nc(OCc2n[c]sn2)c(C(N)=O)o1 | 450 |
| C-C | Cc1n[c]ns1 + [CH2]Oc1nc(SCNCN)oc1C(N)=O | 445 |
| N-H | Cc1nc(COc2nc(SCNC[NH])oc2C(N)=O)ns1 + hydrogen atom ([H]) | 422 |
| C-N | Cc1nc(COc2nc(SCNCN)oc2[C]=O)ns1 + amino radical ([NH2]) | 414 |
| C-S | Cc1nc(COc2n[c]oc2C(N)=O)ns1 + NCNC[S] | 414 |
| N-H | Cc1nc(COc2nc(SC[N]CN)oc2C(N)=O)ns1 + hydrogen atom ([H]) | 410 |
| C-H | Cc1nc(COc2nc(SCN[CH]N)oc2C(N)=O)ns1 + hydrogen atom ([H]) | 387 |
| C-H | [CH2]c1nc(COc2nc(SCNCN)oc2C(N)=O)ns1 + hydrogen atom ([H]) | 383 |
| C-H | Cc1nc(COc2nc(S[CH]NCN)oc2C(N)=O)ns1 + hydrogen atom ([H]) | 383 |
| C-H | Cc1nc([CH]Oc2nc(SCNCN)oc2C(N)=O)ns1 + hydrogen atom ([H]) | 381 |
| C-N | [CH2]Sc1nc(OCc2nsc(C)n2)c(C(N)=O)o1 + [NH]CN | 346 |
| C-N | Cc1nc(COc2nc(SC[NH])oc2C(N)=O)ns1 + [CH2]N | 345 |
| C-N | [CH2]NCSc1nc(OCc2nsc(C)n2)c(C(N)=O)o1 + amino radical ([NH2]) | 340 |
| C-S | Cc1nc(COc2nc([S])oc2C(N)=O)ns1 + [CH2]NCN | 271 |
| C-O | [CH2]c1nsc(C)n1 + NCNCSc1nc([O])c(C(N)=O)o1 | 202 |

NCc1cccc2ccc(C=O)cc12

| bond | radicals formed | bond dissociation enthalpy (kJ/mol) |
| --- | --- | --- |
| C-H | NCc1cccc2c[c]c(C=O)cc12 + hydrogen atom ([H]) | 477 |
| C-H | NCc1cc[c]c2ccc(C=O)cc12 + hydrogen atom ([H]) | 475 |
| C-H | NCc1cccc2[c]cc(C=O)cc12 + hydrogen atom ([H]) | 473 |
| C-H | NCc1c[c]cc2ccc(C=O)cc12 + hydrogen atom ([H]) | 472 |
| C-H | NCc1[c]ccc2ccc(C=O)cc12 + hydrogen atom ([H]) | 471 |
| C-H | NCc1cccc2ccc(C=O)[c]c12 + hydrogen atom ([H]) | 469 |
| N-H | [NH]Cc1cccc2ccc(C=O)cc12 + hydrogen atom ([H]) | 418 |
| C-C | NCc1cccc2cc[c]cc12 + formyl radical ([CH]=O) | 417 |
| C-C | [CH2]N + O=Cc1ccc2ccc[c]c2c1 | 399 |
| C-H | NCc1cccc2ccc([C]=O)cc12 + hydrogen atom ([H]) | 379 |
| C-H | N[CH]c1cccc2ccc(C=O)cc12 + hydrogen atom ([H]) | 329 |
| C-N | amino radical ([NH2]) + [CH2]c1cccc2ccc(C=O)cc12 | 300 |

CC(C)C1CCN(CO)C1

| bond | radicals formed | bond dissociation enthalpy (kJ/mol) |
| --- | --- | --- |
| O-H | CC(C)C1CCN(C[O])C1 + hydrogen atom ([H]) | 439 |
| C-H | [CH2]C(C)C1CCN(CO)C1 + hydrogen atom ([H]) | 426 |
| C-H | CC(C)C1[CH]CN(CO)C1 + hydrogen atom ([H]) | 409 |
| C-H | C[C](C)C1CCN(CO)C1 + hydrogen atom ([H]) | 408 |
| C-H | CC(C)[C]1CCN(CO)C1 + hydrogen atom ([H]) | 403 |
| C-H | CC(C)C1CCN([CH]O)C1 + hydrogen atom ([H]) | 392 |
| C-H | CC(C)C1[CH]N(CO)CC1 + hydrogen atom ([H]) | 380 |
| C-H | CC(C)C1C[CH]N(CO)C1 + hydrogen atom ([H]) | 379 |
| C-O | [CH2]N1CCC(C(C)C)C1 + hydroxyl radical ([OH]) | 375 |
| C-C | methyl radical ([CH3]) + C[CH]C1CCN(CO)C1 | 370 |
| C-C | isopropyl radical (C[CH]C) + OCN1C[CH]CC1 | 358 |
| C-N | CC(C)C1CC[N]C1 + [CH2]O | 331 |

FC(F)(F)OC1CCCCSC1

| bond | radicals formed | bond dissociation enthalpy (kJ/mol) |
| --- | --- | --- |
| C-F | fluorine atom ([F]) + F[C](F)OC1CCCCSC1 | 535 |
| C-O | F[C](F)F + [O]C1CCCCSC1 | 439 |
| C-O | [O]C(F)(F)F + [CH]1CCCCSC1 | 410 |
| C-H | FC(F)(F)OC1[CH]CCCSC1 + hydrogen atom ([H]) | 409 |
| C-H | FC(F)(F)O[C]1CCCCSC1 + hydrogen atom ([H]) | 408 |
| C-H | FC(F)(F)OC1C[CH]CCSC1 + hydrogen atom ([H]) | 408 |
| C-H | FC(F)(F)OC1CC[CH]CSC1 + hydrogen atom ([H]) | 404 |
| C-H | FC(F)(F)OC1[CH]SCCCC1 + hydrogen atom ([H]) | 396 |
| C-H | FC(F)(F)OC1CCC[CH]SC1 + hydrogen atom ([H]) | 386 |

O=C(Cc1cccs1)OCc1ccccc1

| bond | radicals formed | bond dissociation enthalpy (kJ/mol) |
| --- | --- | --- |
| C-H | O=C(Cc1cc[c]s1)OCc1ccccc1 + hydrogen atom ([H]) | 492 |
| C-H | O=C(Cc1[c]ccs1)OCc1ccccc1 + hydrogen atom ([H]) | 485 |
| C-H | O=C(Cc1c[c]cs1)OCc1ccccc1 + hydrogen atom ([H]) | 483 |
| C-H | O=C(Cc1cccs1)OCc1[c]cccc1 + hydrogen atom ([H]) | 474 |
| C-H | O=C(Cc1cccs1)OCc1c[c]ccc1 + hydrogen atom ([H]) | 472 |
| C-H | O=C(Cc1cccs1)OCc1cc[c]cc1 + hydrogen atom ([H]) | 472 |
| C-C | [CH2]C(=O)OCc1ccccc1 + [c]1cccs1 | 433 |
| C-C | [CH2]OC(=O)Cc1cccs1 + phenyl radical ([c]1ccccc1) | 431 |
| C-O | O=[C]Cc1cccs1 + [O]Cc1ccccc1 | 421 |
| C-H | O=C(Cc1cccs1)O[CH]c1ccccc1 + hydrogen atom ([H]) | 364 |
| C-H | O=C([CH]c1cccs1)OCc1ccccc1 + hydrogen atom ([H]) | 338 |
| C-C | O=[C]OCc1ccccc1 + [CH2]c1cccs1 | 325 |
| C-O | [O]C(=O)Cc1cccs1 + benzyl radical ([CH2]c1ccccc1) | 323 |

C#CCCB[SiH3]

| bond | radicals formed | bond dissociation enthalpy (kJ/mol) |
| --- | --- | --- |
| C-H | [C]#CCCB[SiH3] + hydrogen atom ([H]) | 557 |
| B-H | C#CCC[B][SiH3] + hydrogen atom ([H]) | 420 |
| C-H | C#CC[CH]B[SiH3] + hydrogen atom ([H]) | 378 |
| B-Si | [BH]CCC#C + [SiH3] | 360 |
| C-H | C#C[CH]CB[SiH3] + hydrogen atom ([H]) | 353 |
| Si-H | C#CCCB[SiH2] + hydrogen atom ([H]) | 339 |
| C-C | C#C[CH2] + [CH2]B[SiH3] | 290 |